# Tautomeric equilibria (calculated, gas phase, 298.15 K, ±3 kJ/mol)

tautomer A: tautomer B; ΔH (A to B) (kJ/mol); ΔG (A to B) (kJ/mol)
- CCc1cccc2ccc(C(C)=O)cc12: C=C(O)c1ccc2cccc(CC)c2c1; 51.6; 53.1
- CCc1cccc2ccc(C(C)=O)cc12: C=C(O)C1C=Cc2cccc(=CC)c2=C1; 235.6; 235.2
- CCc1cccc2ccc(C(C)=O)cc12: CC=c1cccc2ccc(=C(C)O)cc12; 176.7; 171.5
- CCc1cccc2ccc(C(C)=O)cc12: CC=c1cccc2c1=CC(C(C)=O)C=C2; 186.8; 181.8
- CCc1cccc2ccc(NC(C)=O)cc12: C=C(O)Nc1ccc2cccc(CC)c2c1; 102.1; 104.5
- CCc1cccc2ccc(NC(C)=O)cc12: CCc1cccc2ccc(N=C(C)O)cc12; 44.0; 45.0
- CN(C)c1cccc2ccc(C(N)=O)cc12: CN(C)c1cccc2ccc(C(=N)O)cc12; 48.1; 49.1
- COC(=O)c1ccc2cccc(C(C)C)c2c1: COC(O)=c1ccc2cccc(=C(C)C)c2c1; 241.7; 236.7
- COC(=O)c1ccc2cccc(C(C)C)c2c1: COC(=O)C1C=Cc2cccc(=C(C)C)c2=C1; 188.6; 184.9
- COC(=O)c1ccc2cccc(C)c2c1: C=c1cccc2ccc(=C(O)OC)cc12; 245.9; 243.0
- COC(=O)c1ccc2cccc(C)c2c1: C=c1cccc2c1=CC(C(=O)OC)C=C2; 199.2; 197.0
- COC(=O)c1ccc2cccc(N)c2c1: COC(=O)c1ccc2c(c1)C(=N)C=CC2; 71.3; 69.8
- COC(=O)c1ccc2cccc(N)c2c1: COC(O)=c1ccc2c(c1)C(=N)C=CC=2; 214.1; 212.3
- COC(=O)c1ccc2cccc(N)c2c1: COC(=O)C1C=CC2=CC=CC(=N)C2=C1; 179.4; 177.3